## Computed vibrations (gas phase, harmonic)

### C#C[C@H]1[C@H](C#N)[C@@H](CN)NC[C@@H]1[N+](=O)[O-], C9H12N4O2

Frequencies (harmonic, cm-1): 40, 55, 71, 96, 109, 118, 156, 171, 214, 246, 256, 267, 302, 334, 375, 401, 437, 467, 495, 515, 557, 598, 637, 667, 676, 727, 769, 824, 851, 901, 924, 937, 976, 1002, 1058, 1072, 1090, 1095, 1111, 1119, 1162, 1188, 1193, 1228, 1272, 1278, 1307, 1325, 1336, 1360, 1364, 1374, 1393, 1404, 1416, 1440, 1483, 1507, 1514, 1614, 1664, 2184, 2294, 2920, 2978, 3029, 3055, 3068, 3092, 3105, 3139, 3460, 3515, 3529, 3602
Zero-point energy: 135.1 kcal/mol
Entropy at 298.15 K (vibrations below 60 cm^-1 counted as 60): 506.6 J/(mol K)
Rotational constants (GHz): 0.865, 0.461, 0.330

### C#C[C@H]1[C@@H](C#N)[C@H](CN)NC[C@H]1[N+](=O)[O-], C9H12N4O2

Frequencies (harmonic, cm-1): 47, 69, 78, 98, 111, 116, 158, 171, 213, 243, 265, 273, 303, 347, 360, 415, 458, 462, 502, 544, 574, 578, 663, 676, 696, 718, 800, 811, 824, 872, 897, 928, 970, 992, 1025, 1062, 1083, 1090, 1104, 1122, 1171, 1184, 1192, 1241, 1274, 1291, 1305, 1318, 1335, 1341, 1368, 1377, 1392, 1406, 1419, 1441, 1484, 1506, 1510, 1610, 1663, 2181, 2295, 2946, 3011, 3026, 3056, 3086, 3088, 3101, 3127, 3460, 3515, 3531, 3602
Zero-point energy: 135.2 kcal/mol
Entropy at 298.15 K (vibrations below 60 cm^-1 counted as 60): 502.9 J/(mol K)
Rotational constants (GHz): 0.920, 0.453, 0.360

### C#C[C@H]1[C@H](S(N)(=O)=O)[C@H](NC)C[C@H]1C#N, C9H13N3O2S

Frequencies (harmonic, cm-1): 34, 84, 97, 99, 112, 153, 160, 170, 209, 223, 248, 282, 292, 317, 342, 382, 412, 433, 458, 470, 491, 532, 545, 624, 659, 668, 673, 706, 720, 779, 843, 864, 885, 926, 936, 1007, 1021, 1038, 1053, 1097, 1108, 1131, 1151, 1176, 1184, 1196, 1213, 1236, 1252, 1278, 1303, 1323, 1359, 1368, 1375, 1396, 1397, 1464, 1495, 1500, 1512, 1530, 1550, 2187, 2292, 2968, 2990, 3064, 3068, 3091, 3097, 3104, 3134, 3138, 3463, 3476, 3512, 3615
Zero-point energy: 139.7 kcal/mol
Entropy at 298.15 K (vibrations below 60 cm^-1 counted as 60): 509.8 J/(mol K)
Rotational constants (GHz): 0.696, 0.540, 0.352

### C#C[C@H]1[C@H](S(N)(=O)=O)[C@H](NC)C[C@@H]1C#N, C9H13N3O2S

Frequencies (harmonic, cm-1): 35, 76, 98, 108, 114, 162, 162, 179, 204, 232, 256, 287, 302, 328, 355, 394, 409, 459, 471, 490, 496, 517, 553, 602, 661, 667, 691, 743, 766, 809, 823, 874, 908, 928, 949, 971, 1014, 1023, 1044, 1078, 1096, 1108, 1142, 1172, 1175, 1188, 1201, 1251, 1258, 1271, 1286, 1309, 1350, 1358, 1384, 1389, 1405, 1464, 1489, 1506, 1521, 1533, 1581, 2178, 2289, 2986, 2998, 3075, 3082, 3096, 3096, 3100, 3136, 3147, 3460, 3471, 3503, 3631
Zero-point energy: 140.0 kcal/mol
Entropy at 298.15 K (vibrations below 60 cm^-1 counted as 60): 505.7 J/(mol K)
Rotational constants (GHz): 0.612, 0.595, 0.434

### C#C[C@H]1[C@H](OC)CC[C@H]1C#N, C9H11NO

Frequencies (harmonic, cm-1): 50, 74, 100, 110, 136, 158, 207, 265, 284, 337, 426, 443, 493, 522, 542, 656, 660, 666, 773, 786, 852, 901, 941, 975, 996, 1042, 1067, 1087, 1116, 1146, 1184, 1188, 1211, 1231, 1272, 1288, 1299, 1326, 1338, 1353, 1376, 1396, 1481, 1484, 1504, 1510, 1516, 2176, 2294, 3007, 3040, 3066, 3078, 3083, 3088, 3093, 3127, 3144, 3146, 3462
Zero-point energy: 113.8 kcal/mol
Entropy at 298.15 K (vibrations below 60 cm^-1 counted as 60): 437.8 J/(mol K)
Rotational constants (GHz): 1.581, 0.827, 0.748

### C#C[C@@H]1[C@H](OC)CC[C@H]1C#N, C9H11NO

Frequencies (harmonic, cm-1): 34, 72, 95, 119, 146, 170, 212, 233, 305, 341, 406, 452, 476, 527, 562, 649, 659, 662, 727, 792, 851, 923, 939, 976, 1026, 1038, 1064, 1099, 1114, 1153, 1184, 1187, 1225, 1235, 1250, 1302, 1312, 1333, 1335, 1360, 1385, 1390, 1481, 1490, 1504, 1512, 1516, 2182, 2292, 3004, 3032, 3050, 3062, 3066, 3088, 3098, 3118, 3141, 3145, 3464
Zero-point energy: 113.7 kcal/mol
Entropy at 298.15 K (vibrations below 60 cm^-1 counted as 60): 437.2 J/(mol K)
Rotational constants (GHz): 1.575, 0.918, 0.645